Conformers (computed, isolated molecules, atoms numbered as in the SMILES, hydrogens last, ±0.1 kcal/mol):

**Nc1c(F)c(Br)nc2ccc(S[C@H](Cl)n3nc(S)nc3O)cc12**

conformer	shape	energy above the lowest (kcal/mol)
1	H24-N1-C2-C3 -14°; C10-C11-S12-C13 90°; C11-S12-C13-Cl14 178°; S12-C13-N15-N16 58°; N16-C17-S18-H29 178°	0.00
2	H24-N1-C2-C3 -144°; C10-C11-S12-C13 92°; C11-S12-C13-Cl14 176°; S12-C13-N15-N16 -115°; N16-C17-S18-H29 -171°	0.46
3	H24-N1-C2-C3 150°; C10-C11-S12-C13 -95°; C11-S12-C13-Cl14 80°; S12-C13-N15-N16 -78°; N16-C17-S18-H29 -169°	2.13
4	H24-N1-C2-C3 10°; C10-C11-S12-C13 -101°; C11-S12-C13-Cl14 68°; S12-C13-N15-N16 -75°; N16-C17-S18-H29 -168°; hydrogen bond N1-H···N19 2.29 Å	2.14
5	H24-N1-C2-C3 15°; C10-C11-S12-C13 -150°; C11-S12-C13-Cl14 168°; S12-C13-N15-N16 -127°; N16-C17-S18-H29 -12°	2.47

**Nc1c(F)cc2c(c1NC(=O)c1ccnnc1)NCCC2**

conformer	shape	energy above the lowest (kcal/mol)
1	H22-N1-C2-C3 141°; C7-C8-N9-C10 -137°; C8-N9-C10-O11 -4°; N9-C10-C12-C13 -168°; hydrogen bond N1-H···O11 1.91 Å	0.00
2	H22-N1-C2-C3 -11°; C7-C8-N9-C10 135°; C8-N9-C10-O11 3°; N9-C10-C12-C13 -24°; hydrogen bond N1-H···O11 1.93 Å	0.41
3	H22-N1-C2-C3 -6°; C7-C8-N9-C10 54°; C8-N9-C10-O11 -4°; N9-C10-C12-C13 -164°; hydrogen bond N18-H···O11 1.91 Å	0.74
4	H22-N1-C2-C3 6°; C7-C8-N9-C10 -54°; C8-N9-C10-O11 3°; N9-C10-C12-C13 -25°; hydrogen bond N18-H···O11 1.91 Å	1.12
5	H22-N1-C2-C3 -7°; C7-C8-N9-C10 53°; C8-N9-C10-O11 0°; N9-C10-C12-C13 26°; hydrogen bond N18-H···O11 1.93 Å	1.27